# Conformers, computed (gas phase, atoms numbered as in the SMILES, hydrogens last, ±0.4 kJ/mol)

## BrN1CCO[C@@H](C2CC2)C1

conformer,shape,energy above the lowest (kJ/mol)
1,O5-C6-C7-C8 -153°; Br1 on N2 axial; C7 on C6 equatorial,0.00
2,O5-C6-C7-C8 -34°; Br1 on N2 axial; C7 on C6 equatorial,1.34
3,O5-C6-C7-C8 74°; Br1 on N2 axial; C7 on C6 equatorial,9.21
4,O5-C6-C7-C8 42°,28.15
5,O5-C6-C7-C8 -151°,28.16

## BrN1CCO[C@@H](c2ccccc2)C1

conformer,shape,energy above the lowest (kJ/mol)
1,O5-C6-C7-C8 35°; Br1 on N2 equatorial; C7 on C6 equatorial,0.00
2,O5-C6-C7-C8 127°; Br1 on N2 equatorial; C7 on C6 equatorial,7.39

## C#C[C@@H]1CN(C#C)CCO1

conformer,shape,energy above the lowest (kJ/mol)
1,differs in other angles,0.00
2,differs in other angles,1.68
3,differs in other angles,27.31
4,differs in other angles,27.61
5,differs in other angles,29.49

## C#C[C@@H]1CN(C#N)CCO1

conformer,shape,energy above the lowest (kJ/mol)
1,differs in other angles,0.00
2,differs in other angles,0.63
3,differs in other angles,24.37
4,differs in other angles,26.40